Computed positions (nm) and forces (kJ/mol/nm, ±9), a distorted molecule. Atoms in the order of the SMILES, hydrogens last

C=C(C)[C@H](Br)c1ccccc1

Energy above the relaxed shape: 16.2 kJ/mol

atom,x (nm),y (nm),z (nm),Fx (kJ/mol/nm),Fy (kJ/mol/nm),Fz (kJ/mol/nm)
C1,0.2070,0.1976,0.1029,0,3,-5
C2,0.0821,0.1520,0.0907,-13,-7,-6
C3,-0.0028,0.1162,0.2087,-14,9,-25
C4,0.0247,0.1329,-0.0469,-4,-7,27
Br5,-0.1183,0.2657,-0.0756,-6,-2,-3
C6,-0.0244,-0.0069,-0.0740,-29,-23,-7
C7,0.0631,-0.0950,-0.1374,111,-37,-40
C8,0.0272,-0.2277,-0.1585,1567,-1542,-1154
C9,-0.0971,-0.2735,-0.1165,70,-116,-51
C10,-0.1851,-0.1859,-0.0538,-4,22,11
C11,-0.1492,-0.0534,-0.0328,2,24,15
H12,0.2521,0.2108,0.2002,9,1,9
H13,0.2666,0.2230,0.0163,0,-1,-5
H14,0.0482,0.1416,0.3013,4,1,9
H15,-0.0253,0.0095,0.2094,-4,-4,3
H16,-0.0979,0.1697,0.2054,16,-4,7
H17,0.0992,0.1600,-0.1211,14,6,-13
H18,0.1601,-0.0596,-0.1699,-10,1,4
H19,0.1028,-0.3013,-0.2132,-1714,1668,1243
H20,-0.1253,-0.3765,-0.1329,-9,18,0
H21,-0.2822,-0.2206,-0.0214,11,-5,-12
H22,-0.2187,0.0148,0.0143,3,-9,-5